**Calculated vibrations (gas phase, harmonic)**

C=C[C@@]1(/C=N/O)CCC[C@@H](P(C)C)[C@@H](C(=O)O)[C@@H]1C(C)(C)C, C17H30NO3P

Vibrational wavenumbers, cm⁻¹: 18, 51, 54, 70, 80, 86, 100, 114, 126, 145, 157, 171, 185, 198, 211, 214, 224, 238, 240, 246, 254, 264, 271, 293, 298, 317, 325, 336, 342, 354, 359, 399, 406, 414, 425, 459, 473, 485, 503, 554, 602, 623, 642, 657, 684, 689, 722, 746, 764, 791, 814, 826, 840, 858, 876, 894, 899, 932, 932, 942, 945, 951, 959, 961, 964, 978, 986, 994, 1033, 1041, 1048, 1062, 1074, 1087, 1121, 1136, 1150, 1162, 1178, 1183, 1216, 1233, 1254, 1265, 1278, 1288, 1302, 1308, 1312, 1327, 1328, 1339, 1344, 1355, 1381, 1399, 1404, 1405, 1409, 1412, 1426, 1436, 1446, 1451, 1466, 1470, 1476, 1484, 1486, 1488, 1491, 1494, 1500, 1504, 1514, 1522, 1530, 1672, 1697, 1802, 3019, 3020, 3026, 3027, 3030, 3034, 3038, 3040, 3046, 3058, 3072, 3083, 3101, 3102, 3104, 3104, 3108, 3110, 3111, 3121, 3124, 3128, 3130, 3137, 3140, 3142, 3187, 3230, 3764, 3841
Zero-point energy: 1186 kJ/mol
Entropy at 298.15 K (vibrations below 60 cm^-1 counted as 60): 691.4 J/(mol K)
Rotational constants (GHz): 0.338, 0.218, 0.203

C=C[C@@]1(/C=N\O)CCC[C@@H](P(C)C)[C@H](C(=O)O)[C@@H]1C(C)(C)C, C17H30NO3P

Vibrational wavenumbers, cm⁻¹: 38, 51, 57, 78, 92, 100, 125, 137, 142, 159, 166, 176, 178, 193, 202, 206, 223, 228, 242, 254, 261, 273, 276, 283, 289, 304, 330, 350, 359, 387, 396, 398, 424, 426, 440, 466, 493, 510, 562, 572, 623, 637, 642, 666, 687, 715, 730, 742, 781, 785, 803, 819, 839, 846, 887, 891, 911, 922, 928, 937, 941, 946, 954, 959, 966, 966, 977, 1023, 1024, 1041, 1051, 1056, 1074, 1082, 1109, 1134, 1140, 1156, 1176, 1215, 1223, 1231, 1248, 1262, 1281, 1289, 1305, 1316, 1324, 1330, 1336, 1344, 1363, 1370, 1379, 1381, 1393, 1402, 1405, 1410, 1410, 1424, 1437, 1451, 1464, 1466, 1477, 1480, 1488, 1492, 1492, 1496, 1504, 1509, 1517, 1522, 1545, 1680, 1699, 1799, 3011, 3019, 3024, 3025, 3027, 3028, 3029, 3032, 3038, 3040, 3072, 3072, 3078, 3089, 3098, 3110, 3114, 3116, 3119, 3120, 3125, 3140, 3145, 3159, 3170, 3178, 3205, 3237, 3756, 3839
Zero-point energy: 1189 kJ/mol
Entropy at 298.15 K (vibrations below 60 cm^-1 counted as 60): 679.6 J/(mol K)
Rotational constants (GHz): 0.347, 0.239, 0.185

O=C(NCF)OCCc1ccccc1, C10H12FNO2

Vibrational wavenumbers, cm⁻¹: 21, 28, 43, 64, 96, 114, 132, 234, 261, 349, 368, 405, 411, 458, 500, 531, 573, 600, 629, 700, 712, 762, 782, 795, 858, 866, 925, 939, 980, 987, 1005, 1014, 1019, 1046, 1051, 1079, 1113, 1151, 1173, 1199, 1216, 1231, 1241, 1269, 1306, 1324, 1333, 1361, 1379, 1416, 1440, 1486, 1492, 1495, 1510, 1534, 1556, 1633, 1655, 1807, 3050, 3082, 3103, 3110, 3144, 3164, 3170, 3175, 3185, 3194, 3207, 3649
Zero-point energy: 556 kJ/mol
Entropy at 298.15 K (vibrations below 60 cm^-1 counted as 60): 482.5 J/(mol K)
Rotational constants (GHz): 1.452, 0.327, 0.290

C=CC[C@@H]1C=C1OC(F)(F)F, C7H7F3O

Vibrational wavenumbers, cm⁻¹: 25, 40, 64, 90, 139, 154, 269, 350, 381, 392, 447, 458, 530, 572, 629, 643, 684, 703, 793, 885, 894, 937, 956, 988, 1007, 1027, 1068, 1097, 1146, 1236, 1242, 1249, 1295, 1310, 1326, 1340, 1414, 1458, 1485, 1694, 1846, 3026, 3068, 3083, 3140, 3148, 3236, 3314
Zero-point energy: 337 kJ/mol
Entropy at 298.15 K (vibrations below 60 cm^-1 counted as 60): 437.5 J/(mol K)
Rotational constants (GHz): 2.521, 0.503, 0.462